Computed bond lengths and angles (isolated molecules, atoms numbered as in the SMILES, hydrogens last):

CO[C@@H]1C[C@](C(=O)Nc2[nH]nnc2P(C)C)(C(C)C)SCCCO1:

bond	length (Å)
C1-O2	1.417
O2-C3	1.403
C3-C4	1.524
C4-C5	1.528
C5-C6	1.534
C6=O7	1.221
C6-N8	1.364
N8-C9	1.383
C9:N10	1.344
N10:N11	1.351
N11:N12	1.297
N12:C13	1.372
C13-P14	1.804
P14-C15	1.834
P14-C16	1.834
C5-C17	1.566
C17-C18	1.529
C17-C19	1.524
C5-S20	1.846
S20-C21	1.817
C21-C22	1.522
C22-C23	1.514
C23-O24	1.421
O24-C3	1.404
C13:C9	1.378
C1-H25	1.086
C1-H26	1.090
C1-H27	1.093
C3-H28	1.090
C4-H29	1.090
C4-H30	1.089
N8-H31	1.011
N10-H32	1.007
C15-H33	1.089
C15-H34	1.090
C15-H35	1.089
C16-H36	1.089
C16-H37	1.090
C16-H38	1.089
C17-H39	1.093
C18-H40	1.090
C18-H41	1.089
C18-H42	1.089
C19-H43	1.091
C19-H44	1.090
C19-H45	1.088
C21-H46	1.090
C21-H47	1.088
C22-H48	1.091
C22-H49	1.094
C23-H50	1.092
C23-H51	1.092

angle	value (degrees)
C1-O2-C3	112.5
O2-C3-C4	104.6
O2-C3-O24	111.8
C4-C3-O24	115.7
C3-C4-C5	118.3
C4-C5-C6	109.6
C4-C5-C17	111.3
C4-C5-S20	114.4
C6-C5-C17	105.8
C6-C5-S20	105.1
C17-C5-S20	110.0
C5-C6-O7	122.9
C5-C6-N8	115.4
O7-C6-N8	121.6

COC(=O)c1cc(N)cc(CNC(=O)O)c1:

bond	length (Å)
C1-O2	1.431
O2-C3	1.343
C3=O4	1.207
C3-C5	1.487
C5:C6	1.389
C6:C7	1.395
C7-N8	1.392
C7:C9	1.395
C9:C10	1.393
C10-C11	1.508
C11-N12	1.452
N12-C13	1.350
C13=O14	1.211
C13-O15	1.354
C10:C16	1.390
C16:C5	1.395
C1-H17	1.087
C1-H18	1.084
C1-H19	1.087
C6-H20	1.082
N8-H21	1.006
N8-H22	1.006
C9-H23	1.084
C11-H24	1.089
C11-H25	1.088
N12-H26	1.004
O15-H27	0.962
C16-H28	1.080

angle	value (degrees)
C1-O2-C3	114.1
O2-C3-O4	123.0
O2-C3-C5	112.5
O4-C3-C5	124.5
C3-C5-C6	117.3
C3-C5-C16	122.0
C6-C5-C16	120.7
C5-C6-C7	120.2
C6-C7-N8	120.4
C6-C7-C9	119.0
N8-C7-C9	120.5
C7-C9-C10	120.8
C9-C10-C11	119.5
C9-C10-C16	120.0